## Vibrations (calculated, isolated molecules, harmonic)

### CC(=O)NC[C@H](C=O)CC=O, C7H11NO3

Harmonic vibrations (cm^-1): 46, 58, 77, 86, 114, 118, 169, 185, 227, 277, 332, 351, 400, 490, 516, 615, 646, 670, 704, 802, 823, 867, 916, 957, 988, 1012, 1037, 1061, 1104, 1125, 1172, 1213, 1258, 1281, 1320, 1362, 1386, 1402, 1410, 1416, 1425, 1465, 1481, 1482, 1494, 1559, 1730, 1770, 1780, 2922, 2980, 3021, 3027, 3058, 3085, 3105, 3144, 3146, 3147, 3657
Zero-point energy: 469.4 kJ/mol
Entropy at 298.15 K (vibrations below 60 cm^-1 counted as 60): 461.9 J/(mol K)
Rotational constants (GHz): 1.190, 1.017, 0.634

### O=[N+]([O-])[C@H]1CCCC[C@H]1C(F)(F)F, C7H10F3NO2

Harmonic vibrations (cm^-1): 41, 56, 97, 139, 172, 213, 250, 280, 305, 340, 366, 406, 466, 497, 531, 572, 605, 697, 744, 765, 798, 846, 858, 895, 928, 932, 960, 1023, 1062, 1091, 1116, 1124, 1171, 1186, 1199, 1249, 1279, 1296, 1312, 1336, 1348, 1362, 1373, 1390, 1397, 1403, 1409, 1425, 1486, 1495, 1498, 1509, 1614, 3019, 3037, 3041, 3060, 3071, 3091, 3092, 3115, 3126, 3136
Zero-point energy: 470.8 kJ/mol
Entropy at 298.15 K (vibrations below 60 cm^-1 counted as 60): 442.9 J/(mol K)
Rotational constants (GHz): 1.088, 0.760, 0.568

### CP(C)[N@]1C[C@H]1C(=O)O, C5H10NO2P

Harmonic vibrations (cm^-1): 40, 91, 92, 153, 185, 199, 243, 258, 281, 313, 378, 488, 603, 677, 703, 732, 777, 784, 822, 831, 868, 900, 910, 968, 970, 1018, 1100, 1129, 1164, 1228, 1250, 1316, 1330, 1370, 1429, 1459, 1465, 1470, 1480, 1507, 1848, 3032, 3034, 3117, 3126, 3128, 3129, 3130, 3171, 3219, 3577
Zero-point energy: 397.7 kJ/mol
Entropy at 298.15 K (vibrations below 60 cm^-1 counted as 60): 421.3 J/(mol K)
Rotational constants (GHz): 2.810, 0.783, 0.735

### C=CCO[C@H](C=C)COC, C8H14O2

Harmonic vibrations (cm^-1): 55, 67, 84, 96, 100, 168, 184, 231, 243, 286, 322, 353, 398, 467, 542, 564, 658, 699, 860, 914, 949, 952, 961, 1000, 1020, 1025, 1033, 1046, 1102, 1138, 1161, 1165, 1185, 1198, 1238, 1275, 1307, 1315, 1319, 1325, 1369, 1411, 1434, 1454, 1466, 1480, 1496, 1500, 1505, 1521, 1692, 1696, 2981, 2995, 3002, 3021, 3037, 3051, 3068, 3140, 3141, 3142, 3154, 3154, 3235, 3245
Zero-point energy: 546.6 kJ/mol
Entropy at 298.15 K (vibrations below 60 cm^-1 counted as 60): 451.7 J/(mol K)
Rotational constants (GHz): 1.347, 1.051, 0.673

### CN(C)c1cccc(/C=C/CS(C)(=O)=O)c1, C12H17NO2S

Harmonic vibrations (cm^-1): 15, 37, 41, 58, 94, 111, 128, 173, 191, 198, 210, 232, 273, 280, 294, 308, 337, 378, 417, 450, 463, 472, 494, 527, 551, 612, 624, 691, 704, 729, 775, 792, 839, 864, 885, 902, 930, 970, 981, 983, 996, 1002, 1027, 1085, 1086, 1120, 1135, 1154, 1163, 1179, 1183, 1198, 1240, 1266, 1274, 1321, 1329, 1350, 1356, 1365, 1377, 1389, 1447, 1450, 1461, 1464, 1478, 1492, 1498, 1504, 1520, 1534, 1540, 1624, 1653, 1702, 2985, 2990, 3054, 3063, 3086, 3089, 3122, 3133, 3136, 3145, 3169, 3178, 3180, 3182, 3196, 3222, 3227
Zero-point energy: 718.6 kJ/mol
Entropy at 298.15 K (vibrations below 60 cm^-1 counted as 60): 551.5 J/(mol K)
Rotational constants (GHz): 0.958, 0.194, 0.171

### CN(C)c1cccc(/C=C\CS(C)(=O)=O)c1, C12H17NO2S

Harmonic vibrations (cm^-1): 34, 36, 58, 66, 105, 112, 142, 172, 190, 202, 213, 223, 287, 292, 317, 344, 377, 395, 424, 465, 467, 484, 502, 538, 554, 597, 666, 704, 709, 744, 771, 790, 805, 881, 891, 906, 933, 971, 982, 983, 990, 998, 1015, 1052, 1086, 1116, 1130, 1158, 1172, 1184, 1187, 1198, 1230, 1264, 1270, 1275, 1335, 1352, 1363, 1371, 1379, 1430, 1451, 1452, 1464, 1464, 1473, 1492, 1499, 1509, 1518, 1538, 1539, 1622, 1653, 1693, 2980, 2990, 3051, 3060, 3088, 3103, 3126, 3136, 3146, 3153, 3166, 3173, 3179, 3190, 3196, 3224, 3226
Zero-point energy: 720.4 kJ/mol
Entropy at 298.15 K (vibrations below 60 cm^-1 counted as 60): 543.1 J/(mol K)
Rotational constants (GHz): 0.736, 0.309, 0.237